## Computed bond dissociation enthalpies (isolated molecules, 298.15 K, some bonds left out, ±0.5 kcal/mol)

### O=C(O)COCCc1ccccc1

{"bond": "C-O", "radicals_formed": "O=[C]COCCc1ccccc1 + [OH] (hydroxyl radical)", "bond_dissociation_enthalpy_kcal_per_mol": 109.3}
{"bond": "C-C", "radicals_formed": "O=[C]O + [CH2]OCCc1ccccc1", "bond_dissociation_enthalpy_kcal_per_mol": 88.2}
{"bond": "C-O", "radicals_formed": "[CH2]C(=O)O + [O]CCc1ccccc1", "bond_dissociation_enthalpy_kcal_per_mol": 80.5}
{"bond": "C-O", "radicals_formed": "[O]CC(=O)O + [CH2]Cc1ccccc1", "bond_dissociation_enthalpy_kcal_per_mol": 88.8}
{"bond": "C-C", "radicals_formed": "[CH2]OCC(=O)O + [CH2]c1ccccc1 (benzyl radical)", "bond_dissociation_enthalpy_kcal_per_mol": 77.2}
{"bond": "C-C", "radicals_formed": "[CH2]COCC(=O)O + [c]1ccccc1 (phenyl radical)", "bond_dissociation_enthalpy_kcal_per_mol": 105.0}
{"bond": "O-H", "radicals_formed": "[O]C(=O)COCCc1ccccc1 + [H] (hydrogen atom)", "bond_dissociation_enthalpy_kcal_per_mol": 111.4}
{"bond": "C-H", "radicals_formed": "O=C(O)[CH]OCCc1ccccc1 + [H] (hydrogen atom)", "bond_dissociation_enthalpy_kcal_per_mol": 88.4}
{"bond": "C-H", "radicals_formed": "O=C(O)CO[CH]Cc1ccccc1 + [H] (hydrogen atom)", "bond_dissociation_enthalpy_kcal_per_mol": 96.4}
{"bond": "C-H", "radicals_formed": "O=C(O)COC[CH]c1ccccc1 + [H] (hydrogen atom)", "bond_dissociation_enthalpy_kcal_per_mol": 90.7}
{"bond": "C-H", "radicals_formed": "O=C(O)COCCc1[c]cccc1 + [H] (hydrogen atom)", "bond_dissociation_enthalpy_kcal_per_mol": 113.0}
{"bond": "C-H", "radicals_formed": "O=C(O)COCCc1c[c]ccc1 + [H] (hydrogen atom)", "bond_dissociation_enthalpy_kcal_per_mol": 112.8}
{"bond": "C-H", "radicals_formed": "O=C(O)COCCc1cc[c]cc1 + [H] (hydrogen atom)", "bond_dissociation_enthalpy_kcal_per_mol": 113.2}

### N#Cc1cncnc1N

{"bond": "C-C", "radicals_formed": "[C]#N + Nc1[c]cncn1", "bond_dissociation_enthalpy_kcal_per_mol": 135.4}
{"bond": "C-N", "radicals_formed": "N#Cc1[c]ncnc1 + [NH2] (amino radical)", "bond_dissociation_enthalpy_kcal_per_mol": 112.3}
{"bond": "C-H", "radicals_formed": "N#Cc1[c]ncnc1N + [H] (hydrogen atom)", "bond_dissociation_enthalpy_kcal_per_mol": 108.3}
{"bond": "C-H", "radicals_formed": "N#Cc1cn[c]nc1N + [H] (hydrogen atom)", "bond_dissociation_enthalpy_kcal_per_mol": 109.0}
{"bond": "N-H", "radicals_formed": "N#Cc1cncnc1[NH] + [H] (hydrogen atom)", "bond_dissociation_enthalpy_kcal_per_mol": 105.0}

### O=C(OCC#COC(F)(F)F)c1nc2ccncc2s1

{"bond": "C-O", "radicals_formed": "O=[C]c1nc2ccncc2s1 + [O]CC#COC(F)(F)F", "bond_dissociation_enthalpy_kcal_per_mol": 100.3}
{"bond": "C-O", "radicals_formed": "[O]C(=O)c1nc2ccncc2s1 + [CH2]C#COC(F)(F)F", "bond_dissociation_enthalpy_kcal_per_mol": 77.8}
{"bond": "C-C", "radicals_formed": "[CH2]OC(=O)c1nc2ccncc2s1 + [C]#COC(F)(F)F", "bond_dissociation_enthalpy_kcal_per_mol": 118.6}
{"bond": "C-O", "radicals_formed": "[C]#CCOC(=O)c1nc2ccncc2s1 + [O]C(F)(F)F", "bond_dissociation_enthalpy_kcal_per_mol": 118.8}
{"bond": "C-O", "radicals_formed": "[O]C#CCOC(=O)c1nc2ccncc2s1 + F[C](F)F", "bond_dissociation_enthalpy_kcal_per_mol": 61.1}
{"bond": "C-F", "radicals_formed": "O=C(OCC#CO[C](F)F)c1nc2ccncc2s1 + [F] (fluorine atom)", "bond_dissociation_enthalpy_kcal_per_mol": 128.0}
{"bond": "C-C", "radicals_formed": "O=[C]OCC#COC(F)(F)F + [c]1nc2ccncc2s1", "bond_dissociation_enthalpy_kcal_per_mol": 102.1}
{"bond": "C-H", "radicals_formed": "O=C(O[CH]C#COC(F)(F)F)c1nc2ccncc2s1 + [H] (hydrogen atom)", "bond_dissociation_enthalpy_kcal_per_mol": 88.7}
{"bond": "C-H", "radicals_formed": "O=C(OCC#COC(F)(F)F)c1nc2[c]cncc2s1 + [H] (hydrogen atom)", "bond_dissociation_enthalpy_kcal_per_mol": 115.3}
{"bond": "C-H", "radicals_formed": "O=C(OCC#COC(F)(F)F)c1nc2c[c]ncc2s1 + [H] (hydrogen atom)", "bond_dissociation_enthalpy_kcal_per_mol": 108.9}
{"bond": "C-H", "radicals_formed": "O=C(OCC#COC(F)(F)F)c1nc2ccn[c]c2s1 + [H] (hydrogen atom)", "bond_dissociation_enthalpy_kcal_per_mol": 107.0}

### O=C(OCF)C(O)F

{"bond": "C-O", "radicals_formed": "O=[C]C(O)F + [O]CF", "bond_dissociation_enthalpy_kcal_per_mol": 95.5}
{"bond": "C-F", "radicals_formed": "[CH2]OC(=O)C(O)F + [F] (fluorine atom)", "bond_dissociation_enthalpy_kcal_per_mol": 114.6}
{"bond": "C-C", "radicals_formed": "O=[C]OCF + O[CH]F", "bond_dissociation_enthalpy_kcal_per_mol": 89.5}
{"bond": "C-O", "radicals_formed": "O=C([CH]F)OCF + [OH] (hydroxyl radical)", "bond_dissociation_enthalpy_kcal_per_mol": 96.8}
{"bond": "C-F", "radicals_formed": "O=C([CH]O)OCF + [F] (fluorine atom)", "bond_dissociation_enthalpy_kcal_per_mol": 101.1}
{"bond": "C-H", "radicals_formed": "O=C(O[CH]F)C(O)F + [H] (hydrogen atom)", "bond_dissociation_enthalpy_kcal_per_mol": 102.3}
{"bond": "C-H", "radicals_formed": "O=C(OCF)[C](O)F + [H] (hydrogen atom)", "bond_dissociation_enthalpy_kcal_per_mol": 90.3}
{"bond": "O-H", "radicals_formed": "[O]C(F)C(=O)OCF + [H] (hydrogen atom)", "bond_dissociation_enthalpy_kcal_per_mol": 109.0}

### O=[N+]([O-])C1CN(O)CCO1

{"bond": "N-O", "radicals_formed": "O=[N+]([O-])C1C[N]CCO1 + [OH] (hydroxyl radical)", "bond_dissociation_enthalpy_kcal_per_mol": 60.6}
{"bond": "O-H", "radicals_formed": "[O]N1CCOC([N+](=O)[O-])C1 + [H] (hydrogen atom)", "bond_dissociation_enthalpy_kcal_per_mol": 74.8}
{"bond": "C-H", "radicals_formed": "O=[N+]([O-])C1CN(O)[CH]CO1 + [H] (hydrogen atom)", "bond_dissociation_enthalpy_kcal_per_mol": 93.8}
{"bond": "C-H", "radicals_formed": "O=[N+]([O-])C1CN(O)C[CH]O1 + [H] (hydrogen atom)", "bond_dissociation_enthalpy_kcal_per_mol": 97.3}
{"bond": "C-N", "radicals_formed": "O=[N+][O-] + ON1C[CH]OCC1", "bond_dissociation_enthalpy_kcal_per_mol": 56.4}

### N#Cc1cnc(F)nc1

{"bond": "C-C", "radicals_formed": "[C]#N + Fc1nc[c]cn1", "bond_dissociation_enthalpy_kcal_per_mol": 133.3}
{"bond": "C-F", "radicals_formed": "N#Cc1cn[c]nc1 + [F] (fluorine atom)", "bond_dissociation_enthalpy_kcal_per_mol": 129.6}
{"bond": "C-H", "radicals_formed": "N#Cc1[c]nc(F)nc1 + [H] (hydrogen atom)", "bond_dissociation_enthalpy_kcal_per_mol": 109.5}

### CCC(=O)COC(C)=O

{"bond": "C-C", "radicals_formed": "[CH3] (methyl radical) + [CH2]C(=O)COC(C)=O", "bond_dissociation_enthalpy_kcal_per_mol": 85.0}
{"bond": "C-C", "radicals_formed": "[CH2]C (ethyl radical) + CC(=O)OC[C]=O", "bond_dissociation_enthalpy_kcal_per_mol": 84.8}
{"bond": "C-C", "radicals_formed": "CC[C]=O + [CH2]OC(C)=O", "bond_dissociation_enthalpy_kcal_per_mol": 81.9}
{"bond": "C-O", "radicals_formed": "[CH2]C(=O)CC + CC([O])=O", "bond_dissociation_enthalpy_kcal_per_mol": 81.8}
{"bond": "C-O", "radicals_formed": "CCC(=O)C[O] + C[C]=O (acetyl radical)", "bond_dissociation_enthalpy_kcal_per_mol": 99.2}
{"bond": "C-C", "radicals_formed": "CCC(=O)CO[C]=O + [CH3] (methyl radical)", "bond_dissociation_enthalpy_kcal_per_mol": 96.0}
{"bond": "C-H", "radicals_formed": "[CH2]CC(=O)COC(C)=O + [H] (hydrogen atom)", "bond_dissociation_enthalpy_kcal_per_mol": 101.8}
{"bond": "C-H", "radicals_formed": "C[CH]C(=O)COC(C)=O + [H] (hydrogen atom)", "bond_dissociation_enthalpy_kcal_per_mol": 91.6}
{"bond": "C-H", "radicals_formed": "CCC(=O)[CH]OC(C)=O + [H] (hydrogen atom)", "bond_dissociation_enthalpy_kcal_per_mol": 90.8}
{"bond": "C-H", "radicals_formed": "[CH2]C(=O)OCC(=O)CC + [H] (hydrogen atom)", "bond_dissociation_enthalpy_kcal_per_mol": 98.8}

### Oc1c[nH]c(Br)n1

{"bond": "C-O", "radicals_formed": "[OH] (hydroxyl radical) + Brc1n[c]c[nH]1", "bond_dissociation_enthalpy_kcal_per_mol": 117.3}
{"bond": "C-Br", "radicals_formed": "Oc1c[nH][c]n1 + [Br] (bromine atom)", "bond_dissociation_enthalpy_kcal_per_mol": 84.3}
{"bond": "O-H", "radicals_formed": "[O]c1c[nH]c(Br)n1 + [H] (hydrogen atom)", "bond_dissociation_enthalpy_kcal_per_mol": 82.3}
{"bond": "C-H", "radicals_formed": "Oc1[c][nH]c(Br)n1 + [H] (hydrogen atom)", "bond_dissociation_enthalpy_kcal_per_mol": 117.7}
{"bond": "N-H", "radicals_formed": "OC1=C[N]C(Br)=N1 + [H] (hydrogen atom)", "bond_dissociation_enthalpy_kcal_per_mol": 84.0}